Conformers, calculated (gas phase, atoms numbered as in the SMILES, hydrogens last, from a machine-learned potential, ±0.1 kcal/mol)

O=S(=O)(c1c[nH]nn1)[C@@]12CCNC[C@@H]1CO[C@@H]1CC[C@@H]12

conformer: shape | energy above the lowest (kcal/mol)
1: O1-S2-C4-C5 -2°; O1-S2-C9-C10 -176° | 0.00
2: O1-S2-C4-C5 125°; O1-S2-C9-C10 -67° | 1.22
3: O1-S2-C4-C5 -1°; O1-S2-C9-C10 -56° | 1.68
4: O1-S2-C4-C5 -134°; O1-S2-C9-C10 -175° | 2.07

O=S(=O)(c1c[nH]nn1)[C@@]12CCNC[C@@H]1CO[C@H]1CC[C@H]12

1: O1-S2-C4-C5 -122°; O1-S2-C9-C10 -43°; S2 on C9 axial; C20 on C9 equatorial; C15 on C14 axial; S2 on C9 equatorial; C10 on C9 axial; C13 on C14 equatorial; C18 on C17 axial; C19 on C20 axial | 0.00
2: O1-S2-C4-C5 1°; O1-S2-C9-C10 -49°; S2 on C9 axial; C20 on C9 equatorial; C15 on C14 axial; S2 on C9 equatorial; C10 on C9 axial; C13 on C14 equatorial; C18 on C17 axial; C19 on C20 axial | 1.83
3: O1-S2-C4-C5 -7°; O1-S2-C9-C10 70°; S2 on C9 axial; C20 on C9 equatorial; C15 on C14 axial; S2 on C9 equatorial; C10 on C9 axial; C13 on C14 equatorial; C18 on C17 axial; C19 on C20 axial | 2.06
4: O1-S2-C4-C5 -136°; O1-S2-C9-C10 -159°; S2 on C9 axial; C20 on C9 equatorial; C15 on C14 axial; S2 on C9 equatorial; C10 on C9 axial; C13 on C14 equatorial; C18 on C17 axial; C19 on C20 axial | 2.64
5: O1-S2-C4-C5 8°; O1-S2-C9-C10 -155°; S2 on C9 axial; C20 on C9 equatorial; C15 on C14 axial; S2 on C9 equatorial; C10 on C9 axial; C13 on C14 equatorial; C18 on C17 axial; C19 on C20 axial | 3.29

O=S(=O)(c1c[nH]nn1)[C@@]12CCNC[C@H]1CO[C@H]1CC[C@@H]12

1: O1-S2-C4-C5 4°; O1-S2-C9-C10 -171° | 0.00
2: O1-S2-C4-C5 8°; O1-S2-C9-C10 -40° | 0.76
3: O1-S2-C4-C5 138°; O1-S2-C9-C10 -54° | 2.36

O=S(=O)(c1c[nH]nn1)[C@@H]1C[C@@H]2SCCC[C@H]2CN1

1: O1-S2-C4-C5 -6°; O1-S2-C9-C10 78°; S2 on C9 equatorial; S12 on C11 equatorial; C15 on C16 equatorial; C10 on C11 equatorial; C17 on C16 equatorial | 0.00
2: O1-S2-C4-C5 -145°; O1-S2-C9-C10 71°; S2 on C9 equatorial; S12 on C11 equatorial; C15 on C16 equatorial; C10 on C11 equatorial; C17 on C16 equatorial | 2.05
3: O1-S2-C4-C5 -13°; O1-S2-C9-C10 -52°; S2 on C9 equatorial; S12 on C11 equatorial; C15 on C16 equatorial; C10 on C11 equatorial; C17 on C16 equatorial | 2.50

O=S(=O)(c1c[nH]nn1)[C@@H]1C[C@H]2SCCC[C@@H]2CN1

1: O1-S2-C4-C5 -124°; O1-S2-C9-C10 173°; S2 on C9 axial; S12 on C11 equatorial; C15 on C16 equatorial; C10 on C11 equatorial; C17 on C16 equatorial | 0.00
2: O1-S2-C4-C5 8°; O1-S2-C9-C10 -60°; S2 on C9 axial; S12 on C11 equatorial; C15 on C16 equatorial; C10 on C11 equatorial; C17 on C16 equatorial | 0.11
3: O1-S2-C4-C5 140°; O1-S2-C9-C10 158°; S2 on C9 axial; S12 on C11 equatorial; C15 on C16 equatorial; C10 on C11 equatorial; C17 on C16 equatorial | 0.70
4: O1-S2-C4-C5 129°; O1-S2-C9-C10 43°; S2 on C9 axial; S12 on C11 equatorial; C15 on C16 equatorial; C10 on C11 equatorial; C17 on C16 equatorial | 0.73
5: O1-S2-C4-C5 112°; O1-S2-C9-C10 -65°; S2 on C9 axial; S12 on C11 equatorial; C15 on C16 equatorial; C10 on C11 equatorial; C17 on C16 equatorial | 0.90

O=S(=O)(c1c[nH]nn1)[C@@H]1CO[C@@H]2SC[C@@H]21

1: O1-S2-C4-C5 11°; O1-S2-C9-C10 37° | 0.00
2: O1-S2-C4-C5 -124°; O1-S2-C9-C10 58° | 0.19
3: O1-S2-C4-C5 121°; O1-S2-C9-C10 38° | 0.23
4: O1-S2-C4-C5 -12°; O1-S2-C9-C10 56° | 0.60